Enthalpies of isomers of C15H21N3O (computed, isolated molecules, 298.15 K, from a machine-learned potential, ±0.013 eV)

isomer,relative enthalpy (eV)
O=C(N[C@@H]1CCCN[C@H]2CCC[C@@H]21)c1cccnc1,0.275
O=C(N[C@@H]1CCCN[C@@H]2CCC[C@H]21)c1cccnc1,0.193
O=C(N[C@@H]1CCCN[C@H]2CCC[C@H]21)c1cccnc1,0.165
O=C(N[C@@H]1CCCN[C@@H]2CCC[C@@H]21)c1cccnc1,0.000